Conformers of NCBCC(F)(F)F, calculated (isolated molecules, atoms numbered as in the SMILES, hydrogens last, machine-learned potential, ±0.1 kcal/mol):

| conformer | shape | relative energy (kcal/mol) |
| --- | --- | --- |
| 1 | H9-N1-C2-B3 64°; N1-C2-B3-C4 1°; C2-B3-C4-C5 177°; B3-C4-C5-F6 -60° | 0.00 |
| 2 | H9-N1-C2-B3 170°; N1-C2-B3-C4 171°; C2-B3-C4-C5 5°; B3-C4-C5-F6 -61° | 0.94 |
| 3 | H9-N1-C2-B3 -49°; N1-C2-B3-C4 -176°; C2-B3-C4-C5 176°; B3-C4-C5-F6 179° | 1.61 |
| 4 | H9-N1-C2-B3 59°; N1-C2-B3-C4 1°; C2-B3-C4-C5 179°; B3-C4-C5-F6 60° | 2.32 |
| 5 | H9-N1-C2-B3 57°; N1-C2-B3-C4 180°; C2-B3-C4-C5 1°; B3-C4-C5-F6 180° | 2.62 |

15
NCBCC(F)(F)F conformer 1, 0.00 kcal/mol
N 0.8732 -0.1625 -2.0859
C -0.5343 -0.0912 -1.6904
B -0.7952 0.0249 -0.1605
C 0.4035 0.0881 0.8470
C 0.0359 0.2654 2.2859
F -0.6489 1.4000 2.4887
F 1.1113 0.3140 3.0869
F -0.7310 -0.7413 2.7319
H 1.3017 -1.0058 -1.7298
H 0.9633 -0.2020 -3.0914
H -0.9674 0.8265 -2.1106
H -1.1671 -0.8930 -2.0993
H -1.9223 0.0910 0.2171
H 1.0669 0.9032 0.5465
H 1.0107 -0.8173 0.7638

15
NCBCC(F)(F)F conformer 2, 0.94 kcal/mol
N 2.3378 1.0429 0.7052
C 0.9651 0.8179 0.2519
B 0.5737 -0.6819 0.1400
C -0.8827 -1.2085 -0.1355
C -1.9619 -0.2095 -0.4202
F -2.1495 0.6389 0.6019
F -1.6817 0.5358 -1.5017
F -3.1444 -0.7963 -0.6552
H 2.5989 2.0139 0.6068
H 2.9882 0.5042 0.1506
H 0.7273 1.2719 -0.7254
H 0.2741 1.3076 0.9451
H 1.4126 -1.5244 0.2542
H -0.8661 -1.9255 -0.9586
H -1.1911 -1.7868 0.7409

15
NCBCC(F)(F)F conformer 3, 1.61 kcal/mol
N -1.6663 -1.9575 1.0803
C -0.4742 -1.5272 0.3529
B -0.3312 0.0172 0.2067
C 0.8549 0.6027 -0.6461
C 0.8570 2.0923 -0.7973
F 1.8992 2.5298 -1.5204
F 0.9225 2.7126 0.3893
F -0.2510 2.5314 -1.4111
H -1.7621 -1.4434 1.9444
H -1.6215 -2.9378 1.3182
H -0.4966 -1.9619 -0.6530
H 0.4752 -1.8907 0.7840
H -1.0826 0.7498 0.7709
H 1.8007 0.3215 -0.1743
H 0.8760 0.1613 -1.6444

15
NCBCC(F)(F)F conformer 4, 2.32 kcal/mol
N 1.9087 -0.3472 1.4853
C 1.3931 0.8711 0.8441
B 0.1382 0.8276 -0.0824
C -0.6228 -0.5186 -0.3503
C -1.8188 -0.4269 -1.2453
F -1.4944 0.0292 -2.4631
F -2.4137 -1.6163 -1.4235
F -2.7491 0.4001 -0.7487
H 2.1594 -1.0361 0.7886
H 1.1960 -0.7743 2.0620
H 2.2096 1.3344 0.2771
H 1.1991 1.6165 1.6255
H -0.2307 1.8432 -0.5845
H 0.0683 -1.2469 -0.7841
H -0.9429 -0.9559 0.5993